**Bond strengths of NCC(CCl)CC(F)F (calculated, gas phase, 298.15 K, machine-learned potential, ±0.02 eV)**

bond: radicals formed | bond dissociation enthalpy (eV)
C-N: [NH2] (amino radical) + [CH2]C(CCl)CC(F)F | 3.782
C-C: [CH2]N + FC(F)C[CH]CCl | 3.544
C-C: NC[CH]CC(F)F + [CH2]Cl | 3.825
C-Cl: [CH2]C(CN)CC(F)F + [Cl] (chlorine atom) | 3.717
C-C: NC[CH]CCl + [CH2]C(F)F | 3.906
C-C: [CH2]C(CN)CCl + F[CH]F | 4.177
C-F: NCC(CCl)C[CH]F + [F] (fluorine atom) | 5.275
N-H: [NH]CC(CCl)CC(F)F + [H] (hydrogen atom) | 4.322
C-H: N[CH]C(CCl)CC(F)F + [H] (hydrogen atom) | 3.999
C-H: NC[C](CCl)CC(F)F + [H] (hydrogen atom) | 4.187
C-H: NCC([CH]Cl)CC(F)F + [H] (hydrogen atom) | 4.264
C-H: NCC([CH]C(F)F)CCl + [H] (hydrogen atom) | 4.414
C-H: NCC(CCl)C[C](F)F + [H] (hydrogen atom) | 4.389